Calculated conformers (gas phase, atoms numbered as in the SMILES, hydrogens last, from a machine-learned potential, ±0.4 kJ/mol)

CSC[C@@H](O)[C@@H](N)O:

conformer,shape,relative energy (kJ/mol)
1,C1-S2-C3-C4 73°; S2-C3-C4-O5 56°; C3-C4-O5-H15 -45°; C3-C4-C6-N7 67°; C4-C6-N7-H17 71°; hydrogen bond O8-H···O5 2.12 Å,0.0
2,C1-S2-C3-C4 -152°; S2-C3-C4-O5 62°; C3-C4-O5-H15 -44°; C3-C4-C6-N7 172°; C4-C6-N7-H17 54°,5.3
3,C1-S2-C3-C4 -101°; S2-C3-C4-O5 52°; C3-C4-O5-H15 -58°; C3-C4-C6-N7 64°; C4-C6-N7-H17 71°; hydrogen bond O8-H···O5 2.14 Å,6.0
4,C1-S2-C3-C4 -157°; S2-C3-C4-O5 64°; C3-C4-O5-H15 -47°; C3-C4-C6-N7 66°; C4-C6-N7-H17 70°; hydrogen bond O8-H···O5 2.12 Å,6.3
5,C1-S2-C3-C4 80°; S2-C3-C4-O5 -69°; C3-C4-O5-H15 97°; C3-C4-C6-N7 158°; C4-C6-N7-H17 55°; hydrogen bond O5-H···O8 2.05 Å,7.4

C=CCC(=N)OCCCO:

conformer,shape,relative energy (kJ/mol)
1,C1-C2-C3-C4 112°; C2-C3-C4-N5 -16°; C3-C4-O6-C7 178°; C4-O6-C7-C8 78°; O6-C7-C8-C9 -139°; hydrogen bond O10-H···N5 1.96 Å,0.0
2,C1-C2-C3-C4 111°; C2-C3-C4-N5 -19°; C3-C4-O6-C7 176°; C4-O6-C7-C8 180°; O6-C7-C8-C9 63°,5.9
3,C1-C2-C3-C4 -111°; C2-C3-C4-N5 18°; C3-C4-O6-C7 -178°; C4-O6-C7-C8 -180°; O6-C7-C8-C9 -57°,6.5
4,C1-C2-C3-C4 116°; C2-C3-C4-N5 104°; C3-C4-O6-C7 170°; C4-O6-C7-C8 102°; O6-C7-C8-C9 -90°; hydrogen bond O10-H···N5 1.94 Å,7.5
5,C1-C2-C3-C4 1°; C2-C3-C4-N5 -103°; C3-C4-O6-C7 -173°; C4-O6-C7-C8 171°; O6-C7-C8-C9 -61°,9.3

NS(=O)(=O)C/C(=N/O)n1cc2ccccc2n1:

conformer,shape,relative energy (kJ/mol)
1,H18-N1-S2-O3 52°; N1-S2-C5-C6 60°; S2-C5-C6-N7 -89°; C6-N7-O8-H22 7°; C5-C6-N9-C10 -12°; hydrogen bond O8-H···N17 1.70 Å,0.0
2,H18-N1-S2-O3 -169°; N1-S2-C5-C6 101°; S2-C5-C6-N7 112°; C6-N7-O8-H22 -179°; C5-C6-N9-C10 164°; hydrogen bond N1-H···N17 2.19 Å,1.7
3,H18-N1-S2-O3 -3°; N1-S2-C5-C6 -62°; S2-C5-C6-N7 98°; C6-N7-O8-H22 -3°; C5-C6-N9-C10 4°; hydrogen bond O8-H···N17 1.69 Å,5.7
4,H18-N1-S2-O3 -42°; N1-S2-C5-C6 -111°; S2-C5-C6-N7 -113°; C6-N7-O8-H22 179°; C5-C6-N9-C10 -165°,6.1

NS(=O)(=O)C/C(=N\O)n1cc2ccccc2n1:

conformer,shape,relative energy (kJ/mol)
1,H18-N1-S2-O3 36°; N1-S2-C5-C6 -98°; S2-C5-C6-N7 -104°; C6-N7-O8-H22 178°; C5-C6-N9-C10 -176°; hydrogen bond N1-H···N17 2.16 Å,0.0
2,H18-N1-S2-O3 -17°; N1-S2-C5-C6 57°; S2-C5-C6-N7 93°; C6-N7-O8-H22 180°; C5-C6-N9-C10 157°,5.6
3,H18-N1-S2-O3 48°; N1-S2-C5-C6 109°; S2-C5-C6-N7 109°; C6-N7-O8-H22 -179°; C5-C6-N9-C10 172°; hydrogen bond N1-H···N17 2.29 Å,5.7
4,H18-N1-S2-O3 -52°; N1-S2-C5-C6 -73°; S2-C5-C6-N7 91°; C6-N7-O8-H22 172°; C5-C6-N9-C10 158°,6.3
5,H18-N1-S2-O3 138°; N1-S2-C5-C6 167°; S2-C5-C6-N7 93°; C6-N7-O8-H22 180°; C5-C6-N9-C10 155°,10.1